Computed conformers (gas phase, atoms numbered as in the SMILES, hydrogens last, ±0.1 kcal/mol)

**NC[C@H]1CCC[C@@H](C2CC2)C1**

{"conformer": "1", "shape": "H12-N1-C2-C3 -57°; N1-C2-C3-C4 175°; C6-C7-C8-C9 -154°; C2 on C3 equatorial; C8 on C7 equatorial", "delta_e_kcal_per_mol": 0.00}
{"conformer": "2", "shape": "H12-N1-C2-C3 -171°; N1-C2-C3-C4 174°; C6-C7-C8-C9 -154°; C2 on C3 equatorial; C8 on C7 equatorial", "delta_e_kcal_per_mol": 0.02}
{"conformer": "3", "shape": "H12-N1-C2-C3 172°; N1-C2-C3-C4 63°; C6-C7-C8-C9 -83°; C2 on C3 equatorial; C8 on C7 equatorial", "delta_e_kcal_per_mol": 0.05}
{"conformer": "4", "shape": "H12-N1-C2-C3 -58°; N1-C2-C3-C4 175°; C6-C7-C8-C9 -27°; C2 on C3 equatorial; C8 on C7 equatorial", "delta_e_kcal_per_mol": 1.72}
{"conformer": "5", "shape": "H12-N1-C2-C3 73°; N1-C2-C3-C4 175°; C6-C7-C8-C9 45°; C2 on C3 equatorial; C8 on C7 equatorial", "delta_e_kcal_per_mol": 1.73}

**NC[C@H]1CCC[C@H](C=O)C1**

{"conformer": "1", "shape": "H11-N1-C2-C3 68°; N1-C2-C3-C4 63°; C6-C7-C8-O9 -134°; C2 on C3 equatorial; C8 on C7 axial", "delta_e_kcal_per_mol": 0.00}
{"conformer": "2", "shape": "H11-N1-C2-C3 -54°; N1-C2-C3-C4 174°; C6-C7-C8-O9 -133°; C2 on C3 equatorial; C8 on C7 axial", "delta_e_kcal_per_mol": 0.07}
{"conformer": "3", "shape": "H11-N1-C2-C3 76°; N1-C2-C3-C4 176°; C6-C7-C8-O9 10°; C2 on C3 equatorial; C8 on C7 axial", "delta_e_kcal_per_mol": 0.27}
{"conformer": "4", "shape": "H11-N1-C2-C3 58°; N1-C2-C3-C4 -62°; C6-C7-C8-O9 -133°; C2 on C3 equatorial; C8 on C7 axial", "delta_e_kcal_per_mol": 0.84}
{"conformer": "5", "shape": "H11-N1-C2-C3 69°; N1-C2-C3-C4 172°; C6-C7-C8-O9 -136°; C2 on C3 equatorial; C8 on C7 axial", "delta_e_kcal_per_mol": 0.99}

**NC[C@H]1CCC[C@@H](C=O)C1**

{"conformer": "1", "shape": "H11-N1-C2-C3 172°; N1-C2-C3-C4 174°; C6-C7-C8-O9 2°; C2 on C3 equatorial; C8 on C7 equatorial", "delta_e_kcal_per_mol": 0.00}
{"conformer": "2", "shape": "H11-N1-C2-C3 70°; N1-C2-C3-C4 63°; C6-C7-C8-O9 123°; C2 on C3 equatorial; C8 on C7 equatorial", "delta_e_kcal_per_mol": 0.24}
{"conformer": "3", "shape": "H11-N1-C2-C3 -62°; N1-C2-C3-C4 62°; C6-C7-C8-O9 0°; C2 on C3 equatorial; C8 on C7 equatorial", "delta_e_kcal_per_mol": 0.45}
{"conformer": "4", "shape": "H11-N1-C2-C3 -56°; N1-C2-C3-C4 174°; C6-C7-C8-O9 1°; C2 on C3 equatorial; C8 on C7 equatorial", "delta_e_kcal_per_mol": 0.47}
{"conformer": "5", "shape": "H11-N1-C2-C3 167°; N1-C2-C3-C4 -63°; C6-C7-C8-O9 123°; C2 on C3 equatorial; C8 on C7 equatorial", "delta_e_kcal_per_mol": 0.55}

**NC[C@H]1CCC[C@H](CN)C1**

{"conformer": "1", "shape": "H11-N1-C2-C3 76°; N1-C2-C3-C4 175°; C6-C7-C8-N9 177°; C7-C8-N9-H25 -52°; C2 on C3 equatorial; C8 on C7 axial", "delta_e_kcal_per_mol": 0.00}
{"conformer": "2", "shape": "H11-N1-C2-C3 -65°; N1-C2-C3-C4 176°; C6-C7-C8-N9 63°; C7-C8-N9-H25 -175°; C2 on C3 axial; C8 on C7 equatorial", "delta_e_kcal_per_mol": 0.02}
{"conformer": "3", "shape": "H11-N1-C2-C3 -176°; N1-C2-C3-C4 62°; C6-C7-C8-N9 174°; C7-C8-N9-H25 61°; C2 on C3 axial; C8 on C7 equatorial", "delta_e_kcal_per_mol": 0.04}
{"conformer": "4", "shape": "H11-N1-C2-C3 54°; N1-C2-C3-C4 63°; C6-C7-C8-N9 174°; C7-C8-N9-H25 -68°; C2 on C3 axial; C8 on C7 equatorial", "delta_e_kcal_per_mol": 0.26}
{"conformer": "5", "shape": "H11-N1-C2-C3 62°; N1-C2-C3-C4 174°; C6-C7-C8-N9 174°; C7-C8-N9-H25 65°; C2 on C3 equatorial; C8 on C7 axial", "delta_e_kcal_per_mol": 0.28}

**NC[C@H]1CCC[C@H](Cc2ccccc2)C1**

{"conformer": "1", "shape": "H16-N1-C2-C3 177°; N1-C2-C3-C4 176°; C6-C7-C8-C9 64°; C7-C8-C9-C10 -104°; C2 on C3 axial; C8 on C7 equatorial", "delta_e_kcal_per_mol": 0.00}
{"conformer": "2", "shape": "H16-N1-C2-C3 -173°; N1-C2-C3-C4 63°; C6-C7-C8-C9 177°; C7-C8-C9-C10 110°; C2 on C3 equatorial; C8 on C7 axial", "delta_e_kcal_per_mol": 0.09}
{"conformer": "3", "shape": "H16-N1-C2-C3 66°; N1-C2-C3-C4 62°; C6-C7-C8-C9 64°; C7-C8-C9-C10 75°; C2 on C3 axial; C8 on C7 equatorial", "delta_e_kcal_per_mol": 0.15}
{"conformer": "4", "shape": "H16-N1-C2-C3 57°; N1-C2-C3-C4 62°; C6-C7-C8-C9 64°; C7-C8-C9-C10 74°; C2 on C3 equatorial; C8 on C7 axial", "delta_e_kcal_per_mol": 0.17}
{"conformer": "5", "shape": "H16-N1-C2-C3 170°; N1-C2-C3-C4 61°; C6-C7-C8-C9 173°; C7-C8-C9-C10 104°; C2 on C3 axial; C8 on C7 equatorial", "delta_e_kcal_per_mol": 0.44}

**NC[C@H]1CCC[C@H](N)C1**

{"conformer": "1", "shape": "H10-N1-C2-C3 -67°; N1-C2-C3-C4 174°; C6-C7-N8-H22 62°; C2 on C3 equatorial; N8 on C7 axial", "delta_e_kcal_per_mol": 0.00}
{"conformer": "2", "shape": "H10-N1-C2-C3 62°; N1-C2-C3-C4 174°; C6-C7-N8-H22 59°; C2 on C3 equatorial; N8 on C7 axial", "delta_e_kcal_per_mol": 0.20}
{"conformer": "3", "shape": "H10-N1-C2-C3 -73°; N1-C2-C3-C4 62°; C6-C7-N8-H22 -60°; C2 on C3 equatorial; N8 on C7 axial", "delta_e_kcal_per_mol": 0.75}
{"conformer": "4", "shape": "H10-N1-C2-C3 -76°; N1-C2-C3-C4 -63°; C6-C7-N8-H22 60°; C2 on C3 equatorial; N8 on C7 axial", "delta_e_kcal_per_mol": 0.76}
{"conformer": "5", "shape": "H10-N1-C2-C3 59°; N1-C2-C3-C4 -62°; C6-C7-N8-H22 179°; C2 on C3 equatorial; N8 on C7 axial", "delta_e_kcal_per_mol": 1.39}